Calculated isomers of C13H15F3O (gas phase, 298.15 K, ±1.1 kJ/mol)

isomer: relative enthalpy (kJ/mol)
- FC(F)(F)[C@H]1CCCC[C@@H]1Oc1ccccc1: 1.8
- FC(F)(F)[C@H]1CCCC[C@H]1Oc1ccccc1: 0.0